**Bond lengths and angles, calculated (gas phase, atoms numbered as in the SMILES, hydrogens last)**

**CSCOCCC#N**

bond: length (Å)
C1-S2: 1.803
S2-C3: 1.802
C3-O4: 1.408
O4-C5: 1.410
C5-C6: 1.518
C6-C7: 1.463
C7#N8: 1.156

angle: value (degrees)
C1-S2-C3: 98.5
S2-C3-O4: 114.6
C3-O4-C5: 113.8
O4-C5-C6: 107.1
C5-C6-C7: 110.9
C6-C7-N8: 178.4

**OCc1ccc(Br)[nH]1**

bond: length (Å)
O1-C2: 1.424
C2-C3: 1.487
C3:C4: 1.374
C4:C5: 1.424
C5:C6: 1.369
C6-Br7: 1.862
C6:N8: 1.364
N8:C3: 1.374

angle: value (degrees)
O1-C2-C3: 112.5
C2-C3-C4: 131.5
C2-C3-N8: 121.0
C4-C3-N8: 107.5
C3-C4-C5: 108.0
C4-C5-C6: 106.2
C5-C6-Br7: 130.3
C5-C6-N8: 109.2
Br7-C6-N8: 120.5
C6-N8-C3: 109.1

**O=C(Cc1ccnc(Nc2ccc[nH]2)c1)c1ccncc1**

bond: length (Å)
O1=C2: 1.213
C2-C3: 1.516
C3-C4: 1.511
C4:C5: 1.402
C5:C6: 1.379
C6:N7: 1.341
N7:C8: 1.337
C8-N9: 1.365
N9-C10: 1.394
C10:C11: 1.376
C11:C12: 1.424
C12:C13: 1.371
C13:N14: 1.375
C8:C15: 1.411
C2-C16: 1.497
C16:C17: 1.393
C17:C18: 1.387
C18:N19: 1.337
N19:C20: 1.333
C20:C21: 1.391
C15:C4: 1.377
C21:C16: 1.391
N14:C10: 1.359

angle: value (degrees)
O1-C2-C3: 120.7
O1-C2-C16: 120.5
C3-C2-C16: 118.8
C2-C3-C4: 111.2
C3-C4-C5: 121.0
C3-C4-C15: 120.6
C5-C4-C15: 118.4
C4-C5-C6: 118.2
C5-C6-N7: 124.3
C6-N7-C8: 117.3
N7-C8-N9: 118.9
N7-C8-C15: 122.6
N9-C8-C15: 118.6
C8-N9-C10: 128.6